Relaxed molecules: computed positions (Å); atoms in the order of the SMILES, hydrogens last

**CC(=O)N/C=C\C(=O)CS(C)(=O)=O**

atom	x (Å)	y (Å)	z (Å)
C1	3.079	0.040	2.898
C2	2.767	1.033	1.814
O3	3.481	1.961	1.515
N4	1.551	0.809	1.177
C5	1.091	1.623	0.189
C6	-0.092	1.450	-0.450
C7	-0.991	0.363	-0.136
O8	-0.750	-0.506	0.705
C9	-2.295	0.288	-0.902
S10	-2.152	-0.746	-2.353
C11	-1.887	-2.361	-1.698
O12	-3.426	-0.726	-3.007
O13	-0.972	-0.340	-3.056
H14	2.451	0.247	3.764
H15	4.121	0.142	3.180
H16	2.876	-0.978	2.568
H17	0.959	0.024	1.425
H18	1.755	2.440	-0.054
H19	-0.362	2.139	-1.234
H20	-3.080	-0.131	-0.276
H21	-2.607	1.251	-1.304
H22	-2.762	-2.660	-1.128
H23	-1.757	-3.004	-2.564
H24	-0.996	-2.358	-1.077

Bonds of each atom but hydrogen, with their lengths:
C1: C2 1.503, H14 1.090, H15 1.084, H16 1.089
C2: C1 1.503, O3 1.208, N4 1.391
O3: C2 1.208
N4: C2 1.391, C5 1.360, H17 1.014
C5: N4 1.360, C6 1.356, H18 1.080
C6: C5 1.356, C7 1.445, H19 1.078
C7: C6 1.445, O8 1.233, C9 1.514
O8: C7 1.233
C9: C7 1.514, S10 1.787, H20 1.088, H21 1.089
S10: C9 1.787, C11 1.763, O12 1.432, O13 1.432
C11: S10 1.763, H22 1.086, H23 1.086, H24 1.086
O12: S10 1.432
O13: S10 1.432

Double bonds: C2=O3, C5=C6, C7=O8, S10=O12, S10=O13

C5=C6 Z: N4 and C7 on the same side

**C=C(C)C(=C)CO/C=C\C(=O)OC**

atom	x (Å)	y (Å)	z (Å)
C1	0.937	-1.057	-1.789
C2	0.283	-0.018	-2.331
C3	-0.579	-0.204	-3.547
C4	0.375	1.336	-1.759
C5	-0.309	2.378	-2.258
C6	1.296	1.576	-0.593
O7	0.967	0.794	0.561
C8	-0.209	1.085	1.123
C9	-0.765	0.364	2.107
C10	-0.185	-0.863	2.661
O11	0.841	-1.400	2.322
O12	-0.980	-1.351	3.642
C13	-0.495	-2.555	4.236
H14	0.856	-2.038	-2.234
H15	1.526	-0.969	-0.889
H16	-0.237	0.420	-4.374
H17	-1.614	0.069	-3.340
H18	-0.559	-1.243	-3.868
H19	-0.960	2.282	-3.113
H20	-0.217	3.361	-1.817
H21	2.314	1.282	-0.836
H22	1.289	2.636	-0.328
H23	-0.716	1.966	0.743
H24	-1.705	0.701	2.513
H25	-0.373	-3.330	3.483
H26	-1.243	-2.843	4.966
H27	0.463	-2.381	4.720

Bonds of each atom but hydrogen, with their lengths:
C1: C2 1.342, H14 1.080, H15 1.079
C2: C1 1.342, C3 1.502, C4 1.473
C3: C2 1.502, H16 1.091, H17 1.090, H18 1.088
C4: C2 1.473, C5 1.343, C6 1.505
C5: C4 1.343, H19 1.079, H20 1.081
C6: C4 1.505, O7 1.432, H21 1.087, H22 1.093
O7: C6 1.432, C8 1.335
C8: O7 1.335, C9 1.341, H23 1.085
C9: C8 1.341, C10 1.466, H24 1.078
C10: C9 1.466, O11 1.207, O12 1.354
O11: C10 1.207
O12: C10 1.354, C13 1.427
C13: O12 1.427, H25 1.087, H26 1.084, H27 1.087

Double bonds: C1=C2, C4=C5, C8=C9, C10=O11

C8=C9 Z: O7 and C10 on the same side

**C=CO[C@H](/C=C\Br)NC(C)=O**

atom	x (Å)	y (Å)	z (Å)
C1	2.548	0.965	-0.118
C2	2.560	-0.311	0.259
O3	1.523	-1.066	0.723
C4	0.245	-0.460	0.810
C5	-0.537	-1.367	1.718
C6	-1.709	-1.078	2.274
Br7	-2.600	0.554	2.004
N8	-0.374	-0.341	-0.483
C9	-0.734	0.852	-1.045
C10	-1.457	0.745	-2.364
O11	-0.496	1.924	-0.524
H12	3.484	1.396	-0.438
H13	1.666	1.587	-0.127
H14	3.459	-0.910	0.242
H15	0.315	0.551	1.215
H16	-0.088	-2.329	1.932
H17	-2.235	-1.756	2.925
H18	-0.658	-1.191	-0.937
H19	-2.447	1.180	-2.247
H20	-0.916	1.336	-3.099
H21	-1.552	-0.278	-2.721

Bonds of each atom but hydrogen, with their lengths:
C1: C2 1.331, H12 1.079, H13 1.079
C2: C1 1.331, O3 1.364, H14 1.080
O3: C2 1.364, C4 1.417
C4: O3 1.417, C5 1.503, N8 1.438, H15 1.091
C5: C4 1.503, C6 1.329, H16 1.083
C6: C5 1.329, Br7 1.879, H17 1.077
Br7: C6 1.879
N8: C4 1.438, C9 1.367, H18 1.005
C9: N8 1.367, C10 1.508, O11 1.215
C10: C9 1.508, H19 1.088, H20 1.087, H21 1.088
O11: C9 1.215

Double bonds: C1=C2, C5=C6, C9=O11

C4 [C@H]: H15, C5, N8 anticlockwise seen from O3
C5=C6 Z: C4 and Br7 on the same side

**OC(O)([SiH3])CCCl**

atom	x (Å)	y (Å)	z (Å)
O1	-0.787	-0.688	1.212
C2	-0.314	0.312	0.312
O3	-1.388	0.899	-0.385
Si4	0.487	1.742	1.285
C5	0.686	-0.398	-0.599
C6	0.205	-1.709	-1.190
Cl7	-1.092	-1.486	-2.417
H8	-1.503	-0.294	1.719
H9	-1.713	0.269	-1.040
H10	0.943	2.804	0.370
H11	1.638	1.210	2.039
H12	-0.525	2.264	2.223
H13	0.993	0.288	-1.389
H14	1.570	-0.639	-0.004
H15	-0.209	-2.355	-0.425
H16	1.012	-2.216	-1.710

Bonds of each atom but hydrogen, with their lengths:
O1: C2 1.426, H8 0.962
C2: O1 1.426, O3 1.408, Si4 1.906, C5 1.528
O3: C2 1.408, H9 0.965
Si4: C2 1.906, H10 1.474, H11 1.475, H12 1.475
C5: C2 1.528, C6 1.516, H13 1.090, H14 1.093
C6: C5 1.516, Cl7 1.799, H15 1.083, H16 1.086
Cl7: C6 1.799